**Geometry (calculated, isolated molecules, Å, at the energy minimum)**

17
C3H8O3S3
H -2.27 2.31 -2.08
H -1.83 0.62 -1.67
C 0.62 -2.30 0.53
S 1.30 -0.68 0.36
C 0.36 0.31 1.50
H 0.79 -2.65 1.55
S -1.42 0.34 1.19
O -0.29 1.95 -2.09
O 2.65 -0.69 0.83
H 0.32 1.26 -1.79
C -1.54 1.67 -1.57
O 1.02 -0.24 -0.98
H -0.44 -2.27 0.28
S -1.75 2.08 0.21
H 0.55 -0.09 2.50
H 0.77 1.32 1.42
H 1.17 -2.92 -0.18
SMILES: CS(=O)(=O)CSSCO

20
C5H11OPS2
H -2.16 -1.67 -2.40
H 0.69 0.98 -1.12
H -3.05 1.34 0.28
S 2.53 -1.22 -0.03
C 0.15 0.06 -1.35
C 2.25 0.16 2.32
H -2.19 -1.73 -0.63
O 1.51 1.01 2.74
H 2.46 -0.77 2.89
C -2.44 -1.12 -1.50
H -1.40 1.94 0.46
H 0.49 -0.32 -2.31
P -1.64 0.53 -1.50
H -1.78 0.29 0.96
H 2.65 1.16 0.47
S 0.50 -1.17 -0.06
H 4.01 0.20 1.11
H -3.52 -0.98 -1.52
C 2.93 0.24 0.98
C -1.99 1.06 0.22
SMILES: CP(C)CSSCC=O

26
C11H8N2O5
H -4.24 0.14 -3.33
H 2.49 2.27 -0.19
C -2.14 -0.21 -0.95
C -3.17 -0.32 2.44
H -2.61 0.87 -3.28
H -2.79 -0.89 -3.39
C 2.91 1.30 0.02
O 0.14 1.65 0.59
O -1.07 -0.29 -1.51
C -3.22 0.02 -2.99
C 2.67 -0.95 0.82
N 4.80 -0.17 0.03
C 4.24 1.01 -0.22
O 0.02 -0.48 1.34
C 2.10 0.30 0.55
C 0.67 0.60 0.81
O -3.48 -0.24 1.13
C -1.32 -0.37 1.48
N -1.91 -0.40 2.71
O -3.31 -0.06 -1.56
H 2.08 -1.75 1.23
H 4.90 1.77 -0.63
H 4.49 -2.08 0.73
C 4.02 -1.13 0.54
H -4.00 -0.32 3.13
C -2.26 -0.28 0.50
SMILES: COC(=O)c1ocnc1OC(=O)c1ccncc1

22
C6H11NO4
C -2.71 -0.22 -0.96
H -3.25 -1.16 -0.89
H -0.90 -1.11 -1.74
C -0.43 0.86 -0.96
O 1.62 -0.08 -0.05
O -0.99 -0.62 1.38
H 2.58 0.25 3.06
H -0.65 1.43 -0.06
H 3.11 -0.94 1.84
C 1.82 0.60 1.11
C 1.07 0.69 -1.12
H -3.01 0.42 -0.13
H 1.46 -0.99 2.45
O 1.63 1.78 1.21
H -2.98 0.26 -1.90
H 1.56 1.66 -1.16
H 1.30 0.12 -2.02
H -0.80 1.44 -1.81
C -1.21 -0.44 -0.94
O -0.62 -2.40 0.20
N -0.90 -1.22 0.32
C 2.28 -0.33 2.19
SMILES: CC(=O)OCC[C@H](C)[N+](=O)[O-]

25
C8H13NO3
C -0.13 1.95 -1.73
C 0.56 1.77 -0.38
O -0.91 0.82 -2.10
H 1.15 2.67 -0.20
H -1.36 -3.91 0.87
H -0.33 0.11 -2.38
C 1.52 0.57 -0.43
C -0.76 -1.94 1.22
H 0.29 -3.55 0.28
H -0.56 2.47 1.35
H 0.61 2.17 -2.50
N 0.02 -0.83 0.84
C -0.47 1.57 0.75
C -0.10 0.40 1.65
H 2.23 0.64 0.40
H -0.82 2.79 -1.68
H -1.08 -2.98 -0.62
H 0.84 0.58 2.17
C 0.80 -0.75 -0.31
O -1.44 -1.87 2.22
H 2.09 0.55 -1.36
H -0.86 0.21 2.39
O 0.89 -1.62 -1.15
C -0.72 -3.18 0.38
H -1.45 1.36 0.32
SMILES: CC(=O)N1CC[C@H](CO)CC1=O